**Enthalpies of isomers of C10H15F3, computed (gas phase, 298.15 K, ±0.01 eV)**

isomer,relative enthalpy (eV)
C=C[C@@H](CC)C[C@H](C=C)C(F)(F)F,0.000
C=C[C@@H](CC)C[C@@H](C=C)C(F)(F)F,0.004